**Calculated bond lengths and angles (gas phase, atoms numbered as in the SMILES, hydrogens last)**

COCCC(=O)OCc1ccncc1:

bond,length (Å)
C1-O2,1.411
O2-C3,1.411
C3-C4,1.513
C4-C5,1.507
C5=O6,1.203
C5-O7,1.347
O7-C8,1.428
C8-C9,1.504
C9:C10,1.387
C10:C11,1.392
C11:N12,1.334
N12:C13,1.337
C13:C14,1.387
C14:C9,1.392

angle,value (degrees)
C1-O2-C3,111.7
O2-C3-C4,107.4
C3-C4-C5,109.5
C4-C5-O6,124.5
C4-C5-O7,111.7
O6-C5-O7,123.8
C5-O7-C8,115.3
O7-C8-C9,112.7
C8-C9-C10,123.1
C8-C9-C14,119.1
C10-C9-C14,117.8
C9-C10-C11,118.5
C10-C11-N12,124.3
C11-N12-C13,116.5

NC[C@H]1CCC[C@H](S)[C@H]1S:

bond,length (Å)
N1-C2,1.463
C2-C3,1.521
C3-C4,1.526
C4-C5,1.525
C5-C6,1.525
C6-C7,1.528
C7-S8,1.831
C7-C9,1.532
C9-S10,1.834
C9-C3,1.532

angle,value (degrees)
N1-C2-C3,111.3
C2-C3-C4,110.6
C2-C3-C9,112.7
C4-C3-C9,111.6
C3-C4-C5,111.7
C4-C5-C6,110.7
C5-C6-C7,112.0
C6-C7-S8,108.3
C6-C7-C9,111.7
S8-C7-C9,111.4
C7-C9-S10,107.5
C7-C9-C3,112.0
S10-C9-C3,113.1

NC[C@H]1CCC[C@@H](S)[C@@H]1S:

bond,length (Å)
N1-C2,1.463
C2-C3,1.530
C3-C4,1.527
C4-C5,1.521
C5-C6,1.522
C6-C7,1.528
C7-S8,1.821
C7-C9,1.530
C9-S10,1.825
C9-C3,1.536

angle,value (degrees)
N1-C2-C3,111.2
C2-C3-C4,110.8
C2-C3-C9,112.5
C4-C3-C9,109.6
C3-C4-C5,111.9
C4-C5-C6,111.0
C5-C6-C7,111.0
C6-C7-S8,106.5
C6-C7-C9,110.4
S8-C7-C9,113.6
C7-C9-S10,112.8
C7-C9-C3,110.7
S10-C9-C3,108.4